Calculated vibrations (gas phase, harmonic)

Cc1nsc(/C=C\c2cc(N)ccn2)n1, C10H10N4S

Harmonic vibrations (cm^-1): 26, 28, 56, 100, 125, 158, 213, 225, 240, 277, 355, 364, 386, 439, 469, 509, 517, 541, 549, 591, 599, 637, 681, 686, 744, 765, 787, 825, 840, 842, 894, 975, 987, 996, 998, 1005, 1032, 1067, 1095, 1126, 1148, 1216, 1284, 1296, 1303, 1338, 1362, 1384, 1414, 1461, 1480, 1488, 1489, 1516, 1542, 1619, 1646, 1672, 1686, 3058, 3127, 3165, 3172, 3173, 3184, 3192, 3194, 3585, 3695
Zero-point energy: 119.6 kcal/mol
Entropy at 298.15 K (vibrations below 60 cm^-1 counted as 60): 484.5 J/(mol K)
Rotational constants (GHz): 1.180, 0.324, 0.280

CCc1ccc(-c2ccccc2)[nH]1, C12H13N

Harmonic vibrations (cm^-1): 35, 44, 91, 103, 186, 211, 263, 289, 312, 398, 410, 474, 488, 524, 625, 631, 645, 672, 695, 704, 768, 781, 806, 850, 854, 920, 940, 973, 984, 1001, 1015, 1027, 1048, 1060, 1082, 1101, 1102, 1114, 1172, 1202, 1225, 1264, 1296, 1308, 1325, 1354, 1368, 1414, 1437, 1464, 1489, 1499, 1506, 1513, 1520, 1563, 1621, 1637, 1659, 3018, 3047, 3048, 3124, 3127, 3170, 3182, 3191, 3199, 3209, 3246, 3260, 3671
Zero-point energy: 138.0 kcal/mol
Entropy at 298.15 K (vibrations below 60 cm^-1 counted as 60): 442.9 J/(mol K)
Rotational constants (GHz): 2.796, 0.372, 0.333

[SiH3][C@H]1C=CCC1, C5H10Si

Harmonic vibrations (cm^-1): 110, 152, 180, 244, 422, 540, 626, 644, 721, 775, 799, 863, 922, 937, 942, 956, 962, 965, 992, 1044, 1057, 1127, 1144, 1208, 1237, 1268, 1317, 1334, 1383, 1491, 1508, 1649, 2238, 2244, 2246, 3026, 3041, 3052, 3081, 3096, 3190, 3214
Zero-point energy: 82.8 kcal/mol
Entropy at 298.15 K (vibrations below 60 cm^-1 counted as 60): 339.7 J/(mol K)
Rotational constants (GHz): 5.191, 2.168, 1.888

C[C@H](CO)c1cnc2nc(/N=C/c3ccncc3O)nnc2c1, C15H14N6O2

Harmonic vibrations (cm^-1): 15, 24, 33, 49, 67, 100, 117, 154, 164, 173, 190, 205, 224, 236, 252, 289, 299, 316, 326, 422, 436, 444, 450, 471, 474, 497, 555, 557, 576, 578, 609, 620, 651, 666, 720, 753, 779, 784, 814, 815, 833, 848, 867, 904, 923, 933, 936, 969, 974, 983, 988, 1005, 1014, 1028, 1078, 1083, 1110, 1121, 1148, 1169, 1186, 1226, 1231, 1250, 1263, 1274, 1286, 1295, 1313, 1348, 1358, 1380, 1388, 1396, 1408, 1413, 1419, 1450, 1456, 1490, 1499, 1503, 1513, 1524, 1526, 1552, 1592, 1598, 1653, 1658, 1668, 3005, 3039, 3048, 3050, 3096, 3122, 3141, 3144, 3181, 3182, 3200, 3218, 3375, 3863
Zero-point energy: 178.1 kcal/mol
Entropy at 298.15 K (vibrations below 60 cm^-1 counted as 60): 597.3 J/(mol K)
Rotational constants (GHz): 0.998, 0.087, 0.083